Conformers, calculated (isolated molecules, atoms numbered as in the SMILES, hydrogens last, ±0.1 kcal/mol):

CC(=O)N[C@@H](C#N)CF:

| conformer | shape | relative energy (kcal/mol) |
| --- | --- | --- |
| 1 | C1-C2-N4-C5 173°; C2-N4-C5-C6 151°; N4-C5-C8-F9 -59° | 0.00 |
| 2 | C1-C2-N4-C5 -175°; C2-N4-C5-C6 111°; N4-C5-C8-F9 -57° | 0.07 |
| 3 | C1-C2-N4-C5 -176°; C2-N4-C5-C6 152°; N4-C5-C8-F9 176° | 1.07 |
| 4 | C1-C2-N4-C5 -173°; C2-N4-C5-C6 150°; N4-C5-C8-F9 177° | 1.08 |
| 5 | C1-C2-N4-C5 -175°; C2-N4-C5-C6 -61°; N4-C5-C8-F9 62° | 2.06 |

C[Si](C)(C)[C@@H](Cl)CO:

| conformer | shape | relative energy (kcal/mol) |
| --- | --- | --- |
| 1 | C1-Si2-C5-Cl6 -171°; Si2-C5-C7-O8 -54°; C5-C7-O8-H21 -61° | 0.00 |
| 2 | C1-Si2-C5-Cl6 -64°; Si2-C5-C7-O8 176°; C5-C7-O8-H21 57° | 0.03 |
| 3 | C1-Si2-C5-Cl6 70°; Si2-C5-C7-O8 -49°; C5-C7-O8-H21 -164° | 2.14 |
| 4 | C1-Si2-C5-Cl6 47°; Si2-C5-C7-O8 58°; C5-C7-O8-H21 73° | 2.16 |
| 5 | C1-Si2-C5-Cl6 57°; Si2-C5-C7-O8 170°; C5-C7-O8-H21 168° | 2.85 |

CCc1c[nH]c2cc(C(=O)O)ccc12:

| conformer | shape | relative energy (kcal/mol) |
| --- | --- | --- |
| 1 | C1-C2-C3-C4 -107°; C7-C8-C9-O10 1°; C8-C9-O11-H23 180° | 0.00 |
| 2 | C1-C2-C3-C4 107°; C7-C8-C9-O10 180°; C8-C9-O11-H23 -180° | 0.12 |
| 3 | C1-C2-C3-C4 106°; C7-C8-C9-O10 16°; C8-C9-O11-H23 6° | 5.49 |

C=C(S)CO/C=C/C1CC1:

| conformer | shape | relative energy (kcal/mol) |
| --- | --- | --- |
| 1 | C1-C2-S3-H13 -153°; C1-C2-C4-O5 130°; C2-C4-O5-C6 177°; C4-O5-C6-C7 1°; C6-C7-C8-C9 101° | 0.00 |
| 2 | C1-C2-S3-H13 163°; C1-C2-C4-O5 -141°; C2-C4-O5-C6 73°; C4-O5-C6-C7 -1°; C6-C7-C8-C9 101° | 0.08 |
| 3 | C1-C2-S3-H13 -162°; C1-C2-C4-O5 141°; C2-C4-O5-C6 -73°; C4-O5-C6-C7 1°; C6-C7-C8-C9 101° | 0.13 |
| 4 | C1-C2-S3-H13 -157°; C1-C2-C4-O5 130°; C2-C4-O5-C6 -66°; C4-O5-C6-C7 161°; C6-C7-C8-C9 29° | 0.57 |

ONc1ccc(O)nc1:

| conformer | shape | relative energy (kcal/mol) |
| --- | --- | --- |
| 1 | H10-O1-N2-C3 127°; O1-N2-C3-C4 -46°; C5-C6-O7-H14 180° | 0.00 |
| 2 | H10-O1-N2-C3 122°; O1-N2-C3-C4 162°; C5-C6-O7-H14 -180° | 0.16 |
| 3 | H10-O1-N2-C3 127°; O1-N2-C3-C4 -39°; C5-C6-O7-H14 1° | 4.84 |
| 4 | H10-O1-N2-C3 122°; O1-N2-C3-C4 162°; C5-C6-O7-H14 0° | 5.30 |
| 5 | H10-O1-N2-C3 -52°; O1-N2-C3-C4 157°; C5-C6-O7-H14 1° | 7.97 |

N/C=C/B(O)O:

| conformer | shape | relative energy (kcal/mol) |
| --- | --- | --- |
| 1 | H7-N1-C2-C3 -158°; C2-C3-B4-O5 0°; C3-B4-O5-H11 -179°; C3-B4-O6-H12 0° | 0.00 |
| 2 | H7-N1-C2-C3 -156°; C2-C3-B4-O5 0°; C3-B4-O5-H11 1°; C3-B4-O6-H12 -180° | 1.36 |
| 3 | H7-N1-C2-C3 -158°; C2-C3-B4-O5 0°; C3-B4-O5-H11 -180°; C3-B4-O6-H12 180° | 2.83 |